## Computed enthalpies of homolysis (isolated molecules, 298.15 K, some bonds left out, ±0.02 eV)

### N=C(Br)CC(F)(F)F

bond: radicals formed, enthalpy of homolysis (eV)
C-Br: N=[C]CC(F)(F)F + [Br], 3.022
C-C: [CH2]C(=N)Br + F[C](F)F, 3.845
C-C: N=[C]Br + [CH2]C(F)(F)F, 3.875
N-H: [N]=C(Br)CC(F)(F)F + [H], 4.110
C-H: N=C(Br)[CH]C(F)(F)F + [H], 4.167
C-F: N=C(Br)C[C](F)F + [F], 5.455

### C=Cc1ccc2nc(S)[nH]c2c1

S-H: C=Cc1ccc2nc([S])[nH]c2c1 + [H], 3.375
N-H: C=Cc1ccc2c(c1)[N]C(S)=N2 + [H], 3.953
C-S: C=Cc1ccc2n[c][nH]c2c1 + [SH], 3.984
C-H: C=[C]c1ccc2nc(S)[nH]c2c1 + [H], 4.473
C-H: [CH]=Cc1ccc2nc(S)[nH]c2c1 + [H], 4.807
C-H: C=Cc1[c]cc2nc(S)[nH]c2c1 + [H], 4.879
C-H: C=Cc1[c]c2[nH]c(S)nc2cc1 + [H], 4.916
C-H: C=Cc1c[c]c2nc(S)[nH]c2c1 + [H], 4.966
C-C: [CH]=C + Sc1nc2cc[c]cc2[nH]1, 5.046

### Cc1cncc(C(N)=O)c1

C-H: [CH2]c1cncc(C(N)=O)c1 + [H], 3.914
C-N: Cc1cncc([C]=O)c1 + [NH2], 4.279
C-C: Cc1c[c]cnc1 + N[C]=O, 4.359
C-C: [CH3] + NC(=O)c1c[c]cnc1, 4.526
C-H: Cc1cn[c]c(C(N)=O)c1 + [H], 4.541
C-H: Cc1[c]ncc(C(N)=O)c1 + [H], 4.647
C-H: Cc1[c]c(C(N)=O)cnc1 + [H], 4.803
N-H: Cc1cncc(C([NH])=O)c1 + [H], 4.814

### Sc1ccc(Cc2ccccc2)o1

S-H: [S]c1ccc(Cc2ccccc2)o1 + [H], 3.097
C-H: Sc1ccc([CH]c2ccccc2)o1 + [H], 3.462
C-C: [CH2]c1ccc(S)o1 + [c]1ccccc1, 3.786
C-S: [SH] + [c]1ccc(Cc2ccccc2)o1, 4.117
C-C: Sc1cc[c]o1 + [CH2]c1ccccc1, 4.336
C-H: Sc1ccc(Cc2c[c]ccc2)o1 + [H], 4.887
C-H: Sc1ccc(Cc2[c]cccc2)o1 + [H], 4.895
C-H: Sc1ccc(Cc2cc[c]cc2)o1 + [H], 4.897
C-H: Sc1[c]cc(Cc2ccccc2)o1 + [H], 5.208
C-H: Sc1c[c]c(Cc2ccccc2)o1 + [H], 5.213

### O=C(O)COCS

C-S: [CH2]OCC(=O)O + [SH], 3.209
C-O: [CH2]C(=O)O + [O]CS, 3.461
C-O: [O]CC(=O)O + [CH2]S, 3.546
S-H: O=C(O)COC[S] + [H], 3.779
C-C: O=[C]O + [CH2]OCS, 3.828
C-H: O=C(O)[CH]OCS + [H], 3.852
C-H: O=C(O)CO[CH]S + [H], 4.152
C-O: O=[C]COCS + [OH], 4.711
O-H: [O]C(=O)COCS + [H], 4.814

### CNC(=O)NC

C-N: [CH3] + CNC([NH])=O, 3.847
C-N: C[NH] + CN[C]=O, 4.046
C-H: [CH2]NC(=O)NC + [H], 4.054
N-H: C[N]C(=O)NC + [H], 4.366

### OCC1CC(C2CC2)CO1

C-C: [CH2]O + [CH]1CC(C2CC2)CO1, 3.665
C-H: OC[C]1CC(C2CC2)CO1 + [H], 4.066
C-H: OCC1CC(C2CC2)[CH]O1 + [H], 4.072
C-H: O[CH]C1CC(C2CC2)CO1 + [H], 4.117
C-H: OCC1C[C](C2CC2)CO1 + [H], 4.149
C-O: [OH] + [CH2]C1CC(C2CC2)CO1, 4.201
C-C: OCC1C[CH]CO1 + [CH]1CC1, 4.203
C-H: OCC1[CH]C(C2CC2)CO1 + [H], 4.301
C-H: OCC1CC([C]2CC2)CO1 + [H], 4.621
O-H: [O]CC1CC(C2CC2)CO1 + [H], 4.641
C-H: OCC1CC(C2[CH]C2)CO1 + [H], 4.727

### CC(=O)NC1CCCC(Cc2ccccc2)N1

C-C: CC(=O)NC1CCC[CH]N1 + [CH2]c1ccccc1, 3.196
C-C: [CH3] + O=[C]NC1CCCC(Cc2ccccc2)N1, 3.811
C-H: CC(=O)NC1CCCC([CH]c2ccccc2)N1 + [H], 3.880
C-H: CC(=O)NC1CCC[C](Cc2ccccc2)N1 + [H], 3.934
C-N: CC([NH])=O + [CH]1CCCC(Cc2ccccc2)N1, 4.009
C-H: CC(=O)N[C]1CCCC(Cc2ccccc2)N1 + [H], 4.015
N-H: CC(=O)NC1CCCC(Cc2ccccc2)[N]1 + [H], 4.153
C-N: C[C]=O + [NH]C1CCCC(Cc2ccccc2)N1, 4.224
C-H: CC(=O)NC1C[CH]CC(Cc2ccccc2)N1 + [H], 4.257
C-H: [CH2]C(=O)NC1CCCC(Cc2ccccc2)N1 + [H], 4.264
C-H: CC(=O)NC1CC[CH]C(Cc2ccccc2)N1 + [H], 4.368
C-H: CC(=O)NC1[CH]CCC(Cc2ccccc2)N1 + [H], 4.371
C-C: [CH2]C1CCCC(NC(C)=O)N1 + [c]1ccccc1, 4.531
C-H: CC(=O)NC1CCCC(Cc2c[c]ccc2)N1 + [H], 4.881
C-H: CC(=O)NC1CCCC(Cc2cc[c]cc2)N1 + [H], 4.893
C-H: CC(=O)NC1CCCC(Cc2[c]cccc2)N1 + [H], 4.894